Calculated enthalpies of isomers (gas phase, 298.15 K)

C8H9FN6O (±1.1 kJ/mol)

| isomer | relative enthalpy (kJ/mol) |
| --- | --- |
| CN(C)c1nc2ncc(F)nc2n1/C=N/O | 0 |
| CN(C)c1nc2ncc(F)nc2n1/C=N\O | 5 |

C8H13NO3 (±0.9 kJ/mol)

| isomer | relative enthalpy (kJ/mol) |
| --- | --- |
| CC(=O)[C@@H]1C[C@H](C(N)=O)CCO1 | 0 |
| CC(=O)[C@@H]1C[C@@H](C(N)=O)CCO1 | 2 |

C8H10O (±0.8 kJ/mol)

| isomer | relative enthalpy (kJ/mol) |
| --- | --- |
| C#C[C@@H]1CC[C@H]1[C@@H]1CO1 | 0 |
| C#C[C@@H]1CC[C@H]1[C@H]1CO1 | 1 |
| C#C[C@@H]1CC[C@@H]1[C@@H]1CO1 | 8 |
| C#C[C@@H]1CC[C@@H]1[C@H]1CO1 | 10 |

C14H11ClO (±1.1 kJ/mol)

| isomer | relative enthalpy (kJ/mol) |
| --- | --- |
| C=C/C=C(/C(=O)C#CC)c1ccc(Cl)cc1 | 0 |
| C=C/C=C(\C(=O)C#CC)c1ccc(Cl)cc1 | 13 |

C9H17NS (±0.9 kJ/mol)

| isomer | relative enthalpy (kJ/mol) |
| --- | --- |
| C=C[C@@H](S)N/C=C/C(C)(C)C | 0 |
| C=C[C@@H](S)N/C=C\C(C)(C)C | 9 |

C7H11NO2S (±2 kJ/mol)

| isomer | relative enthalpy (kJ/mol) |
| --- | --- |
| NCOCOCc1cccs1 | 0 |
| C[S@@](=O)[C@@H](CC=O)CCC#N | 16 |
| C#CCCN(C=O)C[S@@](C)=O | 142 |
| C#CCCOC(=N)C[S@@](C)=O | 170 |
| C#CCS(=O)(=O)NCC1CC1 | 189 |
| C#CCNS(=O)(=O)CC1CC1 | 192 |

C16H22O (±1.1 kJ/mol)

| isomer | relative enthalpy (kJ/mol) |
| --- | --- |
| C=C[C@@H](Cc1ccccc1)OC/C=C/C(C)C | 0 |
| C=C[C@@H](Cc1ccccc1)OC/C=C\C(C)C | 8 |

C6H10F3NO2 (±0.9 kJ/mol)

| isomer | relative enthalpy (kJ/mol) |
| --- | --- |
| C/N=C(\COC)COC(F)(F)F | 0 |
| C/N=C(/COC)COC(F)(F)F | 0 |